Calculated forces (±0.009 eV/Å), one bond to hydrogen stretched or pressed. Atoms in the order of the SMILES, hydrogens last

| molecule | bond | relaxed length (Å) | length (Å) | force on H, away from its neighbour (eV/Å) | energy above the relaxed shape (eV) |
| --- | --- | --- | --- | --- | --- |
| CC(C)(C)[C@@H]1C=C[C@H](OC(F)(F)F)C=C1 | C1–H18 | 1.09 | 1.00 | 3.70 | 0.15 |
| CS[C@H](CN)Cc1ccc(F)cc1 | C3–H17 | 1.09 | 1.42 | -4.29 | 0.96 |